Computed torsional profiles (gas phase, the rest relaxed at each angle, atoms numbered as in the SMILES, hydrogens last, machine-learned potential, ±0.4 kJ/mol)

**Cc1cc(-c2ccc(Cl)cc2)n[nH]1**

{"c3_c4_c5_c6_angle_degrees": -150, "relative_energy_kj_per_mol": 2}
{"c3_c4_c5_c6_angle_degrees": -120, "relative_energy_kj_per_mol": 9}
{"c3_c4_c5_c6_angle_degrees": -90, "relative_energy_kj_per_mol": 16}
{"c3_c4_c5_c6_angle_degrees": -60, "relative_energy_kj_per_mol": 10}
{"c3_c4_c5_c6_angle_degrees": -30, "relative_energy_kj_per_mol": 2}
{"c3_c4_c5_c6_angle_degrees": 0, "relative_energy_kj_per_mol": 0}
{"c3_c4_c5_c6_angle_degrees": 30, "relative_energy_kj_per_mol": 2}
{"c3_c4_c5_c6_angle_degrees": 60, "relative_energy_kj_per_mol": 10}
{"c3_c4_c5_c6_angle_degrees": 90, "relative_energy_kj_per_mol": 16}
{"c3_c4_c5_c6_angle_degrees": 120, "relative_energy_kj_per_mol": 9}
{"c3_c4_c5_c6_angle_degrees": 150, "relative_energy_kj_per_mol": 2}
{"c3_c4_c5_c6_angle_degrees": 180, "relative_energy_kj_per_mol": 0}

**C#Cc1cccc(C(N)=O)c1**

{"c6_c7_c8_n9_angle_degrees": -150, "relative_energy_kj_per_mol": 1}
{"c6_c7_c8_n9_angle_degrees": -120, "relative_energy_kj_per_mol": 9}
{"c6_c7_c8_n9_angle_degrees": -90, "relative_energy_kj_per_mol": 16}
{"c6_c7_c8_n9_angle_degrees": -60, "relative_energy_kj_per_mol": 9}
{"c6_c7_c8_n9_angle_degrees": -30, "relative_energy_kj_per_mol": 2}
{"c6_c7_c8_n9_angle_degrees": 0, "relative_energy_kj_per_mol": 3}
{"c6_c7_c8_n9_angle_degrees": 30, "relative_energy_kj_per_mol": 2}
{"c6_c7_c8_n9_angle_degrees": 60, "relative_energy_kj_per_mol": 9}
{"c6_c7_c8_n9_angle_degrees": 90, "relative_energy_kj_per_mol": 16}
{"c6_c7_c8_n9_angle_degrees": 120, "relative_energy_kj_per_mol": 9}
{"c6_c7_c8_n9_angle_degrees": 150, "relative_energy_kj_per_mol": 1}
{"c6_c7_c8_n9_angle_degrees": 180, "relative_energy_kj_per_mol": 1}

**FCc1ccncc1**

{"f1_c2_c3_c4_angle_degrees": -150, "relative_energy_kj_per_mol": 1}
{"f1_c2_c3_c4_angle_degrees": -120, "relative_energy_kj_per_mol": 3}
{"f1_c2_c3_c4_angle_degrees": -90, "relative_energy_kj_per_mol": 3}
{"f1_c2_c3_c4_angle_degrees": -60, "relative_energy_kj_per_mol": 3}
{"f1_c2_c3_c4_angle_degrees": -30, "relative_energy_kj_per_mol": 1}
{"f1_c2_c3_c4_angle_degrees": 0, "relative_energy_kj_per_mol": 0}
{"f1_c2_c3_c4_angle_degrees": 30, "relative_energy_kj_per_mol": 1}
{"f1_c2_c3_c4_angle_degrees": 60, "relative_energy_kj_per_mol": 3}
{"f1_c2_c3_c4_angle_degrees": 90, "relative_energy_kj_per_mol": 3}
{"f1_c2_c3_c4_angle_degrees": 120, "relative_energy_kj_per_mol": 3}
{"f1_c2_c3_c4_angle_degrees": 150, "relative_energy_kj_per_mol": 1}
{"f1_c2_c3_c4_angle_degrees": 180, "relative_energy_kj_per_mol": 0}

**C[C@@H](C#N)c1ccc(F)cc1**

{"c1_c2_c5_c6_angle_degrees": -150, "relative_energy_kj_per_mol": 5}
{"c1_c2_c5_c6_angle_degrees": -120, "relative_energy_kj_per_mol": 2}
{"c1_c2_c5_c6_angle_degrees": -90, "relative_energy_kj_per_mol": 0}
{"c1_c2_c5_c6_angle_degrees": -60, "relative_energy_kj_per_mol": 2}
{"c1_c2_c5_c6_angle_degrees": -30, "relative_energy_kj_per_mol": 6}
{"c1_c2_c5_c6_angle_degrees": 0, "relative_energy_kj_per_mol": 6}
{"c1_c2_c5_c6_angle_degrees": 30, "relative_energy_kj_per_mol": 5}
{"c1_c2_c5_c6_angle_degrees": 60, "relative_energy_kj_per_mol": 2}
{"c1_c2_c5_c6_angle_degrees": 90, "relative_energy_kj_per_mol": 0}
{"c1_c2_c5_c6_angle_degrees": 120, "relative_energy_kj_per_mol": 2}
{"c1_c2_c5_c6_angle_degrees": 150, "relative_energy_kj_per_mol": 6}
{"c1_c2_c5_c6_angle_degrees": 180, "relative_energy_kj_per_mol": 6}

**CC(=O)/C=C/CC#N**

{"c4_c5_c6_c7_angle_degrees": -150, "relative_energy_kj_per_mol": 9}
{"c4_c5_c6_c7_angle_degrees": -120, "relative_energy_kj_per_mol": 7}
{"c4_c5_c6_c7_angle_degrees": -90, "relative_energy_kj_per_mol": 11}
{"c4_c5_c6_c7_angle_degrees": -60, "relative_energy_kj_per_mol": 13}
{"c4_c5_c6_c7_angle_degrees": -30, "relative_energy_kj_per_mol": 5}
{"c4_c5_c6_c7_angle_degrees": 0, "relative_energy_kj_per_mol": 0}
{"c4_c5_c6_c7_angle_degrees": 30, "relative_energy_kj_per_mol": 5}
{"c4_c5_c6_c7_angle_degrees": 60, "relative_energy_kj_per_mol": 13}
{"c4_c5_c6_c7_angle_degrees": 90, "relative_energy_kj_per_mol": 11}
{"c4_c5_c6_c7_angle_degrees": 120, "relative_energy_kj_per_mol": 7}
{"c4_c5_c6_c7_angle_degrees": 150, "relative_energy_kj_per_mol": 9}
{"c4_c5_c6_c7_angle_degrees": 180, "relative_energy_kj_per_mol": 14}